# Computed heats of reaction (isolated molecules, 298.15 K, machine-learned potential, ±0.9 kcal/mol)

reaction	type	reaction enthalpy (kcal/mol)
COCC(=O)Nc1cccc(N)c1 + C (methane) = CC(=O)Nc1cccc(N)c1 + COC (dimethyl ether)	exchange of groups with methane	6.2
COCC(=O)Nc1cccc(N)c1 + C (methane) = CCOC + Nc1cccc(NC=O)c1	exchange of groups with methane	8.9
COCC(=O)Nc1cccc(N)c1 + O[N+](=O)[O-] (nitric acid) = COCC(=O)Nc1ccc([N+](=O)[O-])c(N)c1 + O (water)	nitration of the aromatic ring with nitric acid	-33.7
COCC(=O)Nc1cccc(N)c1 + ClCl (chlorine) = COCC(=O)Nc1cccc(N)c1Cl + Cl (hydrogen chloride)	chlorination of the aromatic ring	-30.0
COCC(=O)Nc1cccc(N)c1 + ClCl (chlorine) = Nc1cccc(NC(=O)COCCl)c1 + Cl (hydrogen chloride)	chlorination of a saturated carbon	-31.0
COCC(=O)Nc1cccc(N)c1 + O[N+](=O)[O-] (nitric acid) = COCC(=O)Nc1cc(N)cc([N+](=O)[O-])c1 + O (water)	nitration of the aromatic ring with nitric acid	-31.3
COCC(=O)Nc1cccc(N)c1 + O (water) = COCC(=O)O + Nc1cccc(N)c1	hydrolysis of the C(=O)-N bond	6.5
COCC(=O)Nc1cccc(N)c1 + ClCl (chlorine) = COC(Cl)C(=O)Nc1cccc(N)c1 + Cl (hydrogen chloride)	chlorination of a saturated carbon	-30.1
COCC(=O)Nc1cccc(NC(C)=O)c1 + C (methane) = CC(=O)Nc1cccc(NC(C)=O)c1 + COC (dimethyl ether)	exchange of groups with methane	6.2
COCC(=O)Nc1cccc(NC(C)=O)c1 + ClCl (chlorine) = COCC(=O)Nc1cc(Cl)cc(NC(C)=O)c1 + Cl (hydrogen chloride)	chlorination of the aromatic ring	-29.2
COCC(=O)Nc1cccc(NC(C)=O)c1 + O (water) = CC(=O)O (acetic acid) + COCC(=O)Nc1cccc(N)c1	hydrolysis of the C(=O)-N bond	1.7
COCC(=O)Nc1cccc(NC(C)=O)c1 + C (methane) = CC(=O)Nc1cccc(NC=O)c1 + CCOC	exchange of groups with methane	9.0
COCC(=O)Nc1cccc(NC(C)=O)c1 + O[N+](=O)[O-] (nitric acid) = COCC(=O)Nc1ccc([N+](=O)[O-])c(NC(C)=O)c1 + O (water)	nitration of the aromatic ring with nitric acid	-31.6
COCC(=O)Nc1cccc(NC(C)=O)c1 + O (water) = CC(=O)Nc1cccc(N)c1 + COCC(=O)O	hydrolysis of the C(=O)-N bond	6.2
COCC(=O)Nc1cccc(NC(C)=O)c1 + ClCl (chlorine) = COCC(=O)Nc1cccc(NC(C)=O)c1Cl + Cl (hydrogen chloride)	chlorination of the aromatic ring	-28.8
COCC(=O)Nc1cccc(NC(C)=O)c1 + ClCl (chlorine) = CC(=O)Nc1cccc(NC(=O)COCCl)c1 + Cl (hydrogen chloride)	chlorination of a saturated carbon	-30.9
COCC(=O)Nc1cccc(OC(C)=O)c1 + O (water) = CC(=O)O (acetic acid) + COCC(=O)Nc1cccc(O)c1	hydrolysis of the C(=O)-O bond	-3.0
COCC(=O)Nc1cccc(OC(C)=O)c1 + ClCl (chlorine) = COCC(=O)Nc1cccc(OC(C)=O)c1Cl + Cl (hydrogen chloride)	chlorination of the aromatic ring	-28.6
COCC(=O)Nc1cccc(OC(C)=O)c1 + ClCl (chlorine) = COC(Cl)C(=O)Nc1cccc(OC(C)=O)c1 + Cl (hydrogen chloride)	chlorination of a saturated carbon	-29.9
COCC(=O)Nc1cccc(OC(C)=O)c1 + C (methane) = CC (ethane) + COCC(=O)Nc1cccc(OC=O)c1	exchange of groups with methane	10.3
COCC(=O)Nc1cccc(OC(C)=O)c1 + ClCl (chlorine) = COCC(=O)Nc1cc(OC(C)=O)ccc1Cl + Cl (hydrogen chloride)	chlorination of the aromatic ring	-29.5
COCC(=O)Nc1cccc(OC(C)=O)c1 + O[N+](=O)[O-] (nitric acid) = COCC(=O)Nc1cc(OC(C)=O)ccc1[N+](=O)[O-] + O (water)	nitration of the aromatic ring with nitric acid	-29.4
COCC(=O)Nc1cccc(OC(C)=O)c1 + C (methane) = CC(=O)Oc1cccc(NC=O)c1 + CCOC	exchange of groups with methane	9.2
COCC(=O)Nc1cccc(OC(C)=O)c1 + ClCl (chlorine) = CC(=O)Oc1cccc(NC(=O)COCCl)c1 + Cl (hydrogen chloride)	chlorination of a saturated carbon	-30.8
COCC(=O)Nc1cccc(S(C)(=O)=O)c1 + ClCl (chlorine) = COCC(=O)Nc1cccc(S(C)(=O)=O)c1Cl + Cl (hydrogen chloride)	chlorination of the aromatic ring	-25.5
COCC(=O)Nc1cccc(S(C)(=O)=O)c1 + O[N+](=O)[O-] (nitric acid) = COCC(=O)Nc1cc([N+](=O)[O-])cc(S(C)(=O)=O)c1 + O (water)	nitration of the aromatic ring with nitric acid	-27.8
COCC(=O)Nc1cccc(S(C)(=O)=O)c1 + ClCl (chlorine) = CS(=O)(=O)c1cccc(NC(=O)COCCl)c1 + Cl (hydrogen chloride)	chlorination of a saturated carbon	-30.4
COCC(=O)Nc1cccc(S(C)(=O)=O)c1 + ClCl (chlorine) = COCC(=O)Nc1cc(S(C)(=O)=O)ccc1Cl + Cl (hydrogen chloride)	chlorination of the aromatic ring	-28.9
COCC(=O)Nc1cccc(S(C)(=O)=O)c1 + O (water) = COCC(=O)O + CS(=O)(=O)c1cccc(N)c1	hydrolysis of the C(=O)-N bond	5.5
COCC(=O)Nc1cccc(S(C)(=O)=O)c1 + ClCl (chlorine) = COC(Cl)C(=O)Nc1cccc(S(C)(=O)=O)c1 + Cl (hydrogen chloride)	chlorination of a saturated carbon	-29.1
COCC(=O)Nc1cccc(S(C)(=O)=O)c1 + C (methane) = CC(=O)Nc1cccc(S(C)(=O)=O)c1 + COC (dimethyl ether)	exchange of groups with methane	6.3
COCC(=O)Nc1cccc(S(C)(=O)=O)c1 + C (methane) = CCOC + CS(=O)(=O)c1cccc(NC=O)c1	exchange of groups with methane	9.5